# Computed electron affinities of radicals (isolated molecules, 298.15 K, ±0.4 kcal/mol)

radical	anion	electron affinity (kcal/mol)
[NH]Nc1cnsc1	[NH-]Nc1cnsc1	16.8
N[N]c1cnsc1	N[N-]c1cnsc1	29.5
[CH2]C(=O)ON=CC	[CH2-]C(=O)ON=CC	43.8
[CH2]C(=O)Nc1cccc(C(=O)OCO)c1	[CH2-]C(=O)Nc1cccc(C(=O)OCO)c1	49.6
CC(=O)[N]c1cccc(C(=O)OCO)c1	CC(=O)[N-]c1cccc(C(=O)OCO)c1	69.2